Reaction energies (calculated, gas phase, 298.15 K, from a machine-learned potential, ±3 kJ/mol)

{"reaction": "NC(=O)C1=NCCO1 + chlorine (ClCl) → NC(=O)C1=NCC(Cl)O1 + hydrogen chloride (Cl)", "type": "chlorination of a saturated carbon", "heat_of_reaction_kj_per_mol": -130, "delta_g_kj_per_mol": -125}
{"reaction": "NC1=NCCO1 + chlorine (ClCl) → NC1=NC(Cl)CO1 + hydrogen chloride (Cl)", "type": "chlorination of a saturated carbon", "heat_of_reaction_kj_per_mol": -136, "delta_g_kj_per_mol": -134}
{"reaction": "Nc1ccc(C2=NCCO2)cc1 + hydrogen ([H][H]) → Nc1ccc(C2NCCO2)cc1", "type": "hydrogenation of the C=N bond", "heat_of_reaction_kj_per_mol": -28, "delta_g_kj_per_mol": 11}
{"reaction": "O=[N+]([O-])C1=NCCO1 + 3 hydrogen ([H][H]) → NC1=NCCO1 + 2 water (O)", "type": "reduction of the nitro group with hydrogen", "heat_of_reaction_kj_per_mol": -536, "delta_g_kj_per_mol": -519}
{"reaction": "OB(O)C1=NCCO1 + chlorine (ClCl) → OB(O)C1=NCC(Cl)O1 + hydrogen chloride (Cl)", "type": "chlorination of a saturated carbon", "heat_of_reaction_kj_per_mol": -132, "delta_g_kj_per_mol": -128}
{"reaction": "OCC1=NCCO1 + chlorine (ClCl) → OC(Cl)C1=NCCO1 + hydrogen chloride (Cl)", "type": "chlorination of a saturated carbon", "heat_of_reaction_kj_per_mol": -128, "delta_g_kj_per_mol": -125}
{"reaction": "[SiH3]C1=NCCO1 + hydrogen ([H][H]) → [SiH3]C1NCCO1", "type": "hydrogenation of the C=N bond", "heat_of_reaction_kj_per_mol": -34, "delta_g_kj_per_mol": 5}
{"reaction": "c1cc(C2=NCCO2)ccn1 + chlorine (ClCl) → Clc1cnccc1C1=NCCO1 + hydrogen chloride (Cl)", "type": "chlorination of the aromatic ring", "heat_of_reaction_kj_per_mol": -101, "delta_g_kj_per_mol": -97}
{"reaction": "c1ccc(C2=NCCO2)cc1 + chlorine (ClCl) → ClC1COC(c2ccccc2)=N1 + hydrogen chloride (Cl)", "type": "chlorination of a saturated carbon", "heat_of_reaction_kj_per_mol": -130, "delta_g_kj_per_mol": -126}
{"reaction": "c1ccc(OC2=NCCO2)cc1 + chlorine (ClCl) → ClC1CN=C(Oc2ccccc2)O1 + hydrogen chloride (Cl)", "type": "chlorination of a saturated carbon", "heat_of_reaction_kj_per_mol": -133, "delta_g_kj_per_mol": -128}
{"reaction": "c1coc(C2=NCCO2)c1 + chlorine (ClCl) → ClC1CN=C(c2ccco2)O1 + hydrogen chloride (Cl)", "type": "chlorination of a saturated carbon", "heat_of_reaction_kj_per_mol": -134, "delta_g_kj_per_mol": -130}
{"reaction": "BrC1CCCC(Br)O1 + ammonia (N) → NC1CCCC(Br)O1 + hydrogen bromide (Br)", "type": "exchange of bromine for amino", "heat_of_reaction_kj_per_mol": -17, "delta_g_kj_per_mol": -14}